# Computed electron affinities of radicals (isolated molecules, 298.15 K, from a machine-learned potential, ±2 kJ/mol)

radical: anion | electron affinity (kJ/mol)
- [CH2]C(=O)Nc1nccc(S)n1: [CH2-]C(=O)Nc1nccc(S)n1 | 202
- [CH2]C(=O)Oc1nccc(CN)n1: [CH2-]C(=O)Oc1nccc(CN)n1 | 226
- [CH2]C(=O)Oc1nccc(C(N)=O)n1: [CH2-]C(=O)Oc1nccc(C(N)=O)n1 | 249
- [CH2]C(=O)Oc1ccnc(CN)n1: [CH2-]C(=O)Oc1ccnc(CN)n1 | 258
- [CH2]C(=O)Oc1ccnc(O)n1: [CH2-]C(=O)Oc1ccnc(O)n1 | 258
- [CH2]S(=O)(=O)c1nccc(OC(C)=O)n1: [CH2-]S(=O)(=O)c1nccc(OC(C)=O)n1 | 259
- [CH2]C(=O)Oc1ccnc(Cl)n1: [CH2-]C(=O)Oc1ccnc(Cl)n1 | 274
- [CH2]C(=O)Oc1ccnc(C(F)(F)F)n1: [CH2-]C(=O)Oc1ccnc(C(F)(F)F)n1 | 281
- [CH2]C(=O)Oc1ccnc(S(C)(=O)=O)n1: [CH2-]C(=O)Oc1ccnc(S(C)(=O)=O)n1 | 295
- CC(=O)[N]c1nccc(S)n1: CC(=O)[N-]c1nccc(S)n1 | 304
- CC(=O)Nc1nccc([S])n1: CC(=O)Nc1nccc([S-])n1 | 328
- CC(=O)Oc1nccc(C([NH])=O)n1: CC(=O)Oc1nccc(C([NH-])=O)n1 | 331
- CC(=O)Oc1ccnc([O])n1: CC(=O)Oc1ccnc([O-])n1 | 348